## Calculated proton affinities (isolated molecules, 298.15 K, machine-learned potential, ±0.019 eV)

### NC(=O)CCCl

{"ion_formed": "NC(=[OH+])CCCl", "atom": "O", "proton_affinity_ev": 9.055}

### NC(=O)CCF

{"ion_formed": "NC(=[OH+])CCF", "atom": "O", "proton_affinity_ev": 9.043}

### NC(=O)CCO

{"ion_formed": "NC(=[OH+])CCO", "atom": "O", "proton_affinity_ev": 9.356}

### NC(=O)CCON=O

{"ion_formed": "NC(=[OH+])CCON=O", "atom": "O", "proton_affinity_ev": 9.095}

### NC(=O)CCP(=O)(O)O

{"ion_formed": "NC(=[OH+])CCP(=O)(O)O", "atom": "O", "proton_affinity_ev": 9.223}

### NCCCC(F)(F)F

{"ion_formed": "[NH3+]CCCC(F)(F)F", "atom": "N", "proton_affinity_ev": 9.408}

### NCCCC(F)F

{"ion_formed": "[NH3+]CCCC(F)F", "atom": "N", "proton_affinity_ev": 9.674}